## Calculated interaction energies of CNC and [SiH4], N···Si (gas phase, molecules kept rigid in the shapes that they have in contact, zero with the same shapes far apart, machine-learned potential, ±0.4 kJ/mol)

{"distance_angstrom": 2.45, "energy_kj_per_mol": -10}
{"distance_angstrom": 2.65, "energy_kj_per_mol": -18}
{"distance_angstrom": 2.85, "energy_kj_per_mol": -19}
{"distance_angstrom": 3.05, "energy_kj_per_mol": -18}
{"distance_angstrom": 3.25, "energy_kj_per_mol": -16}
{"distance_angstrom": 3.55, "energy_kj_per_mol": -12}
{"distance_angstrom": 3.85, "energy_kj_per_mol": -9}
{"distance_angstrom": 4.35, "energy_kj_per_mol": -5}
{"distance_angstrom": 4.85, "energy_kj_per_mol": -3}
{"distance_angstrom": 5.85, "energy_kj_per_mol": -1}
{"distance_angstrom": 6.85, "energy_kj_per_mol": 0}
{"distance_angstrom": 8.85, "energy_kj_per_mol": 0}